## Calculated conformers (isolated molecules, atoms numbered as in the SMILES, hydrogens last, machine-learned potential, ±0.004 eV)

### NCn1ncc(/N=C/c2ccc(C=O)cc2)c1S

conformer: shape, energy above the lowest (eV)
- 1: H19-N1-C2-N3 -61°; N1-C2-N3-N4 -86°; C5-C6-N7-C8 -2°; N7-C8-C9-C10 0°; C11-C12-C13-O14 180°, 0.000
- 2: H19-N1-C2-N3 62°; N1-C2-N3-N4 85°; C5-C6-N7-C8 -6°; N7-C8-C9-C10 -4°; C11-C12-C13-O14 0°, 0.001
- 3: H19-N1-C2-N3 -58°; N1-C2-N3-N4 95°; C5-C6-N7-C8 -143°; N7-C8-C9-C10 -1°; C11-C12-C13-O14 -180°, 0.100
- 4: H19-N1-C2-N3 -173°; N1-C2-N3-N4 -103°; C5-C6-N7-C8 -150°; N7-C8-C9-C10 -179°; C11-C12-C13-O14 -179°, 0.101
- 5: H19-N1-C2-N3 72°; N1-C2-N3-N4 -102°; C5-C6-N7-C8 141°; N7-C8-C9-C10 -1°; C11-C12-C13-O14 -180°, 0.159

### NCn1ncc(O)n1

- 1: H9-N1-C2-N3 -60°; N1-C2-N3-N4 -90°; C5-C6-O7-H14 -179°, 0.000
- 2: H9-N1-C2-N3 61°; N1-C2-N3-N4 93°; C5-C6-O7-H14 4°, 0.111
- 3: H9-N1-C2-N3 160°; N1-C2-N3-N4 83°; C5-C6-O7-H14 -179°, 0.143
- 4: H9-N1-C2-N3 158°; N1-C2-N3-N4 -95°; C5-C6-O7-H14 179°, 0.149
- 5: H9-N1-C2-N3 165°; N1-C2-N3-N4 -98°; C5-C6-O7-H14 1°, 0.255

### NCn1ncc2cncnc21

- 1: H12-N1-C2-N3 59°; N1-C2-N3-N4 -78°, 0.000
- 2: H12-N1-C2-N3 -164°; N1-C2-N3-N4 -74°, 0.114
- 3: H12-N1-C2-N3 159°; N1-C2-N3-N4 -101°, 0.126

### NCn1nccc1N

- 1: H9-N1-C2-N3 -171°; N1-C2-N3-N4 -119°; C6-C7-N8-H15 13°, 0.000
- 2: H9-N1-C2-N3 -59°; N1-C2-N3-N4 93°; C6-C7-N8-H15 4°, 0.027
- 3: H9-N1-C2-N3 166°; N1-C2-N3-N4 -100°; C6-C7-N8-H15 -110°, 0.187